Bond lengths and angles of Clc1nc(Br)c[nH]1 (calculated, isolated molecules, atoms numbered as in the SMILES, hydrogens last):

bond	length (Å)
Cl1-C2	1.700
C2:N3	1.305
N3:C4	1.370
C4-Br5	1.861
C4:C6	1.364
C6:N7	1.379
N7:C2	1.354
C6-H8	1.073
N7-H9	1.004

angle	value (degrees)
Cl1-C2-N3	125.8
Cl1-C2-N7	121.0
N3-C2-N7	113.2
C2-N3-C4	103.8
N3-C4-Br5	121.4
N3-C4-C6	112.0
Br5-C4-C6	126.6
C4-C6-N7	104.3
C6-N7-C2	106.7